# Bond lengths and angles of COC(=O)CNC(=O)CC1CC1 (computed, gas phase, atoms numbered as in the SMILES, hydrogens last)

bond,length (Å)
C1-O2,1.434
O2-C3,1.334
C3=O4,1.206
C3-C5,1.505
C5-N6,1.435
N6-C7,1.353
C7=O8,1.221
C7-C9,1.518
C9-C10,1.504
C10-C11,1.500
C11-C12,1.503
C12-C10,1.508

angle,value (degrees)
C1-O2-C3,114.6
O2-C3-O4,124.3
O2-C3-C5,111.0
O4-C3-C5,124.7
C3-C5-N6,109.0
C5-N6-C7,120.5
N6-C7-O8,121.9
N6-C7-C9,116.1
O8-C7-C9,122.0
C7-C9-C10,116.1
C9-C10-C11,119.1
C9-C10-C12,119.6
C11-C10-C12,60.0
C10-C11-C12,60.3